Tautomers, computed (gas phase, 298.15 K, ±0.5 kcal/mol)

{"tautomer_a": "COC(O)=C(C)CCC(C)(C)C", "tautomer_b": "COC(=O)C(C)CCC(C)(C)C", "delta_h_a_to_b_kcal_per_mol": -28.0, "delta_g_a_to_b_kcal_per_mol": -27.3}
{"tautomer_a": "C=CC(CCl)OC(O)=Cc1ccc(C)cc1", "tautomer_b": "C=CC(CCl)OC(=O)Cc1ccc(C)cc1", "delta_h_a_to_b_kcal_per_mol": -22.6, "delta_g_a_to_b_kcal_per_mol": -22.2}
{"tautomer_a": "C=CCNC(O)=NCN(C)C", "tautomer_b": "C=CCNC(=O)NCN(C)C", "delta_h_a_to_b_kcal_per_mol": -12.8, "delta_g_a_to_b_kcal_per_mol": -13.5}
{"tautomer_a": "C=CCN=C(O)NCN(C)C", "tautomer_b": "C=CCNC(=O)NCN(C)C", "delta_h_a_to_b_kcal_per_mol": -16.9, "delta_g_a_to_b_kcal_per_mol": -17.4}